Computed bond strengths (gas phase, 298.15 K, ±2 kJ/mol)

ON=CCc1nnsn1:

bond: radicals formed | bond dissociation enthalpy (kJ/mol)
N-O: hydroxyl radical, [OH] + [N]=CCc1nnsn1 | 262
C-H: ON=C[CH]c1nnsn1 + hydrogen atom, [H] | 337
O-H: [O]N=CCc1nnsn1 + hydrogen atom, [H] | 356
C-C: [CH]=NO + [CH2]c1nnsn1 | 362
C-C: [CH2]C=NO + [c]1nnsn1 | 395
C-H: ON=[C]Cc1nnsn1 + hydrogen atom, [H] | 442

ON=CN1CCC1S:

N-O: hydroxyl radical, [OH] + [N]=CN1CCC1S | 263
C-S: ON=CN1[CH]CC1 + sulfanyl radical, [SH] | 296
O-H: [O]N=CN1CCC1S + hydrogen atom, [H] | 365
S-H: ON=CN1CCC1[S] + hydrogen atom, [H] | 368
C-H: ON=CN1CC[C]1S + hydrogen atom, [H] | 375
C-H: ON=CN1[CH]CC1S + hydrogen atom, [H] | 394
C-N: [CH]=NO + SC1CC[N]1 | 399
C-H: ON=CN1C[CH]C1S + hydrogen atom, [H] | 426
C-H: ON=[C]N1CCC1S + hydrogen atom, [H] | 443

ON=CN1CCCCC1:

N-O: hydroxyl radical, [OH] + [N]=CN1CCCCC1 | 260
O-H: [O]N=CN1CCCCC1 + hydrogen atom, [H] | 364
C-N: [CH]=NO + C1CC[N]CC1 | 395
C-H: ON=CN1[CH]CCCC1 + hydrogen atom, [H] | 401
C-H: ON=CN1CC[CH]CC1 + hydrogen atom, [H] | 416
C-H: ON=CN1C[CH]CCC1 + hydrogen atom, [H] | 421
C-H: ON=[C]N1CCCCC1 + hydrogen atom, [H] | 437

ON=CN1CCCNC1:

N-O: hydroxyl radical, [OH] + [N]=CN1CCCNC1 | 259
O-H: [O]N=CN1CCCNC1 + hydrogen atom, [H] | 366
C-H: ON=CN1[CH]NCCC1 + hydrogen atom, [H] | 379
C-H: ON=CN1[CH]CCNC1 + hydrogen atom, [H] | 387
C-N: [CH]=NO + C1C[N]CNC1 | 397
C-H: ON=CN1CC[CH]NC1 + hydrogen atom, [H] | 409
N-H: ON=CN1CCC[N]C1 + hydrogen atom, [H] | 411
C-H: ON=CN1C[CH]CNC1 + hydrogen atom, [H] | 420
C-H: ON=[C]N1CCCNC1 + hydrogen atom, [H] | 437